Calculated vibrations (isolated molecules, harmonic)

COCSSCCC(C)=O, C6H12O2S2

Frequencies (harmonic, cm-1): 33, 54, 67, 75, 118, 136, 156, 166, 203, 216, 281, 325, 382, 426, 468, 470, 519, 598, 665, 692, 749, 847, 921, 923, 970, 978, 1031, 1077, 1134, 1180, 1183, 1209, 1216, 1238, 1312, 1319, 1334, 1383, 1407, 1447, 1456, 1457, 1478, 1481, 1485, 1498, 1520, 1777, 3006, 3011, 3022, 3039, 3067, 3076, 3106, 3111, 3128, 3138, 3145, 3162
Zero-point energy: 467 kJ/mol
Entropy at 298.15 K (vibrations below 60 cm^-1 counted as 60): 477.5 J/(mol K)
Rotational constants (GHz): 1.152, 0.790, 0.551

CC(C)(C)c1cc(S(C)(=O)=O)[nH]n1, C8H14N2O2S

Frequencies (harmonic, cm-1): 19, 48, 84, 105, 155, 205, 223, 236, 243, 286, 289, 301, 319, 339, 350, 387, 422, 448, 499, 509, 559, 596, 620, 686, 742, 785, 839, 849, 951, 959, 967, 971, 979, 984, 1027, 1050, 1058, 1113, 1179, 1191, 1241, 1251, 1269, 1294, 1355, 1382, 1387, 1399, 1402, 1428, 1459, 1461, 1466, 1485, 1488, 1494, 1495, 1508, 1511, 1531, 1564, 3029, 3030, 3034, 3060, 3104, 3107, 3108, 3113, 3124, 3128, 3166, 3178, 3277, 3648
Zero-point energy: 583 kJ/mol
Entropy at 298.15 K (vibrations below 60 cm^-1 counted as 60): 484.8 J/(mol K)
Rotational constants (GHz): 1.722, 0.362, 0.344

CN[C@]12NCCC[C@H]1CC[C@@]2(C(=O)OC)[C@@H](O)C(N)=O, C13H23N3O4

Frequencies (harmonic, cm-1): 54, 75, 78, 86, 103, 120, 135, 159, 168, 175, 199, 213, 214, 222, 238, 274, 300, 309, 327, 339, 344, 350, 366, 390, 413, 466, 504, 512, 534, 553, 567, 586, 615, 664, 690, 711, 739, 750, 796, 807, 842, 848, 866, 882, 903, 914, 919, 945, 986, 1010, 1031, 1039, 1050, 1070, 1088, 1101, 1103, 1116, 1130, 1135, 1150, 1159, 1176, 1185, 1203, 1216, 1228, 1232, 1250, 1264, 1272, 1275, 1301, 1306, 1316, 1339, 1363, 1370, 1374, 1377, 1388, 1394, 1404, 1466, 1475, 1481, 1483, 1485, 1489, 1495, 1501, 1504, 1505, 1509, 1514, 1520, 1542, 1608, 1761, 1784, 3006, 3014, 3024, 3032, 3048, 3058, 3060, 3061, 3072, 3080, 3081, 3087, 3110, 3113, 3122, 3143, 3145, 3175, 3475, 3548, 3567, 3599, 3741
Zero-point energy: 982 kJ/mol
Entropy at 298.15 K (vibrations below 60 cm^-1 counted as 60): 587.7 J/(mol K)
Rotational constants (GHz): 0.580, 0.299, 0.275

C[P@](CC(F)F)c1cc2ccc(Br)cc2nn1, C11H10BrF2N2P

Frequencies (harmonic, cm-1): 22, 27, 50, 61, 108, 131, 151, 179, 182, 198, 205, 220, 254, 321, 341, 380, 402, 418, 456, 471, 479, 529, 548, 566, 641, 681, 697, 720, 755, 798, 805, 824, 845, 896, 906, 910, 912, 933, 985, 990, 996, 1052, 1077, 1093, 1142, 1150, 1170, 1218, 1245, 1261, 1271, 1300, 1322, 1376, 1393, 1412, 1423, 1430, 1463, 1467, 1481, 1503, 1575, 1616, 1652, 3039, 3052, 3092, 3118, 3131, 3140, 3182, 3189, 3214, 3220
Zero-point energy: 505 kJ/mol
Entropy at 298.15 K (vibrations below 60 cm^-1 counted as 60): 545.4 J/(mol K)
Rotational constants (GHz): 0.796, 0.120, 0.115

Cc1cc(COc2ccccn2)cc(OC(F)(F)F)c1, C14H12F3NO2

Frequencies (harmonic, cm-1): 10, 19, 26, 30, 52, 73, 109, 126, 180, 198, 219, 240, 246, 305, 318, 358, 419, 439, 451, 474, 510, 530, 531, 552, 561, 600, 625, 629, 659, 680, 713, 742, 750, 794, 824, 874, 879, 879, 891, 908, 977, 979, 987, 1005, 1007, 1019, 1030, 1040, 1062, 1065, 1066, 1122, 1160, 1180, 1198, 1209, 1251, 1265, 1287, 1301, 1313, 1321, 1334, 1346, 1351, 1407, 1420, 1469, 1474, 1494, 1498, 1506, 1516, 1521, 1622, 1646, 1649, 1667, 3042, 3085, 3110, 3132, 3143, 3171, 3179, 3194, 3194, 3217, 3222, 3247
Zero-point energy: 629 kJ/mol
Entropy at 298.15 K (vibrations below 60 cm^-1 counted as 60): 565.0 J/(mol K)
Rotational constants (GHz): 0.396, 0.263, 0.180